**Computed vibrations of CS(=O)(=O)C[C@H](O)[C@@H](O)c1ccco1, C8H12O5S (isolated molecules, harmonic)**

Frequencies (harmonic, cm-1): 29, 35, 64, 88, 108, 160, 196, 212, 232, 268, 288, 332, 364, 373, 414, 469, 475, 480, 526, 563, 582, 610, 672, 717, 749, 786, 799, 835, 875, 887, 898, 960, 970, 976, 1022, 1035, 1049, 1097, 1118, 1126, 1163, 1174, 1206, 1226, 1243, 1260, 1274, 1303, 1350, 1363, 1369, 1391, 1409, 1430, 1449, 1459, 1462, 1464, 1553, 1650, 2997, 3013, 3063, 3070, 3137, 3169, 3177, 3262, 3280, 3294, 3728, 3789
Zero-point energy: 536.0 kJ/mol
Entropy at 298.15 K (vibrations below 60 cm^-1 counted as 60): 493.5 J/(mol K)
Rotational constants (GHz): 1.004, 0.389, 0.318